Conformers, computed (gas phase, atoms numbered as in the SMILES, hydrogens last, ±0.004 eV)

**CN[C@@]1(F)CCSC[C@@H]1Cl**

| conformer | shape | relative energy (eV) |
| --- | --- | --- |
| 1 | C1-N2-C3-F4 -63°; N2 on C3 axial; F4 on C3 equatorial; Cl10 on C9 axial | 0.000 |
| 2 | C1-N2-C3-F4 179°; N2 on C3 equatorial; F4 on C3 axial; Cl10 on C9 equatorial | 0.037 |
| 3 | C1-N2-C3-F4 46°; N2 on C3 equatorial; F4 on C3 axial; Cl10 on C9 equatorial | 0.049 |
| 4 | C1-N2-C3-F4 -59° | 0.185 |

**O=C(N[C@@H]1C[C@H]2COC[C@H]2C1)c1cnccn1**

| conformer | shape | relative energy (eV) |
| --- | --- | --- |
| 1 | O1-C2-N3-C4 -1°; C2-N3-C4-C5 -171°; O1-C2-C12-C13 1° | 0.000 |
| 2 | O1-C2-N3-C4 2°; C2-N3-C4-C5 -170°; O1-C2-C12-C13 2° | 0.002 |
| 3 | O1-C2-N3-C4 0°; C2-N3-C4-C5 -75°; O1-C2-C12-C13 2° | 0.022 |
| 4 | O1-C2-N3-C4 2°; C2-N3-C4-C5 -146°; O1-C2-C12-C13 2° | 0.027 |
| 5 | O1-C2-N3-C4 -2°; C2-N3-C4-C5 45°; O1-C2-C12-C13 0° | 0.116 |

**CCO[C@@H]1CCCC[C@H]1C(=O)O**

| conformer | shape | relative energy (eV) |
| --- | --- | --- |
| 1 | C1-C2-O3-C4 178°; C2-O3-C4-C5 -88°; C8-C9-C10-O11 82°; C9-C10-O12-H28 177°; O3 on C4 equatorial; C10 on C9 equatorial | 0.000 |
| 2 | C1-C2-O3-C4 180°; C2-O3-C4-C5 -83°; C8-C9-C10-O11 -10°; C9-C10-O12-H28 -8°; O3 on C4 equatorial; C10 on C9 equatorial; hydrogen bond O12-H···O3 1.74 Å | 0.015 |
| 3 | C1-C2-O3-C4 -85°; C2-O3-C4-C5 -88°; C8-C9-C10-O11 77°; C9-C10-O12-H28 178°; O3 on C4 equatorial; C10 on C9 equatorial | 0.030 |
| 4 | C1-C2-O3-C4 174°; C2-O3-C4-C5 58°; C8-C9-C10-O11 48°; C9-C10-O12-H28 -178°; O3 on C4 equatorial; C10 on C9 equatorial | 0.096 |
| 5 | C1-C2-O3-C4 70°; C2-O3-C4-C5 36°; C8-C9-C10-O11 56°; C9-C10-O12-H28 -179°; O3 on C4 equatorial; C10 on C9 equatorial | 0.206 |

**CC[C@@]12CS[C@@]13CN(C(C)(C)C)CC[C@@H]3[C@@H](Br)N2**

| conformer | shape | relative energy (eV) |
| --- | --- | --- |
| 1 | C1-C2-C3-C4 64°; C7-N8-C9-C10 -177°; S5 on C6 axial; C3 on C6 equatorial; C9 on N8 equatorial; C16 on C15 equatorial | 0.000 |
| 2 | C1-C2-C3-C4 179°; C7-N8-C9-C10 63°; S5 on C6 axial; C3 on C6 equatorial; C9 on N8 equatorial; C16 on C15 equatorial | 0.022 |
| 3 | C1-C2-C3-C4 -49°; C7-N8-C9-C10 65°; S5 on C6 axial; C3 on C6 equatorial; C9 on N8 equatorial; C16 on C15 equatorial | 0.063 |
| 4 | C1-C2-C3-C4 67°; C7-N8-C9-C10 -75° | 0.121 |
| 5 | C1-C2-C3-C4 179°; C7-N8-C9-C10 163° | 0.135 |

**CC[C@@]12CS[C@@]13CN(C(C)(C)C)CC[C@H]3[C@H](Br)N2**

| conformer | shape | relative energy (eV) |
| --- | --- | --- |
| 1 | C1-C2-C3-C4 69°; C7-N8-C9-C10 61°; S5 on C6 equatorial; C3 on C6 axial; C9 on N8 equatorial; C16 on C15 equatorial | 0.000 |
| 2 | C1-C2-C3-C4 175°; C7-N8-C9-C10 53°; S5 on C6 equatorial; C3 on C6 axial; C9 on N8 equatorial; C16 on C15 equatorial | 0.044 |
| 3 | C1-C2-C3-C4 -33°; C7-N8-C9-C10 179°; S5 on C6 equatorial; C3 on C6 axial; C9 on N8 equatorial; C16 on C15 equatorial | 0.102 |
| 4 | C1-C2-C3-C4 74°; C7-N8-C9-C10 64° | 0.236 |
| 5 | C1-C2-C3-C4 -44°; C7-N8-C9-C10 69° | 0.269 |

**COCC(C)(C)C(=O)[C@@H](NO)[C@@H](c1nnon1)[C@H](F)Br**

| conformer | shape | relative energy (eV) |
| --- | --- | --- |
| 1 | C1-O2-C3-C4 179°; O2-C3-C4-C5 -178°; C3-C4-C7-O8 60°; C4-C7-C9-N10 66°; C7-C9-N10-O11 56°; hydrogen bond O11-H···O2 1.85 Å | 0.000 |
| 2 | C1-O2-C3-C4 -178°; O2-C3-C4-C5 171°; C3-C4-C7-O8 -151°; C4-C7-C9-N10 70°; C7-C9-N10-O11 39°; hydrogen bond N10-H···O2 2.09 Å; hydrogen bond O11-H···N17 2.26 Å | 0.007 |
| 3 | C1-O2-C3-C4 -174°; O2-C3-C4-C5 -42°; C3-C4-C7-O8 103°; C4-C7-C9-N10 71°; C7-C9-N10-O11 38°; hydrogen bond N10-H···O2 2.00 Å; hydrogen bond O11-H···N17 2.21 Å | 0.035 |
| 4 | C1-O2-C3-C4 -179°; O2-C3-C4-C5 61°; C3-C4-C7-O8 -3°; C4-C7-C9-N10 123°; C7-C9-N10-O11 -65° | 0.058 |
| 5 | C1-O2-C3-C4 -177°; O2-C3-C4-C5 64°; C3-C4-C7-O8 -28°; C4-C7-C9-N10 59°; C7-C9-N10-O11 -174°; hydrogen bond N10-H···N17 2.19 Å | 0.080 |